# Computed bonds broken and formed (gas phase, 298.15 K, bond dissociation enthalpies in kJ/mol, ±2 kJ/mol)

COc1csc(SC)n1 + methane (C) -> ethane (CC) + COc1csc(S)n1; broken C-S in COc1csc(SC)n1 262.5, C-H in methane (C) 438.0; formed C-C in ethane (CC) 376.5, S-H in COc1csc(S)n1 310.9; ΔH 700.5 - 687.4 = 13.1 kJ/mol